## Enthalpies of isomers (computed, gas phase, 298.15 K)

### C5H8Cl2 (±0.17 kcal/mol)

| isomer | relative enthalpy (kcal/mol) |
| --- | --- |
| C/C(=C/CCl)CCl | 0.3 |
| C/C(=C\CCl)CCl | 0.0 |

### C10H7NO3 (±0.6 kcal/mol)

| isomer | relative enthalpy (kcal/mol) |
| --- | --- |
| C#Cc1cc(C(=O)O)ccc1C(N)=O | 17.7 |
| O=C(O)c1coc(-c2ccccc2)n1 | 0.0 |
| O=C(O)c1nc(-c2ccccc2)co1 | 5.5 |
| O=CC=C=Cc1ccc([N+](=O)[O-])cc1 | 109.3 |

### C15H13ClO2 (±0.3 kcal/mol)

| isomer | relative enthalpy (kcal/mol) |
| --- | --- |
| Clc1ccc(CO/C=C\Oc2ccccc2)cc1 | 0.0 |
| Clc1ccc(CO/C=C/Oc2ccccc2)cc1 | 0.2 |

### C8H12S (±0.4 kcal/mol)

| isomer | relative enthalpy (kcal/mol) |
| --- | --- |
| C#CCCSCCC=C | 58.8 |
| C=CCS/C=C\C1CC1 | 50.2 |
| CC#C[C@H]1CC[C@@H](S)C1 | 36.7 |
| CSCC=C=CC1CC1 | 60.8 |
| C#CCCSCC(=C)C | 53.6 |
| CC(C)(C)c1ccsc1 | 0.0 |

### C11H11FO4 (±0.7 kcal/mol)

| isomer | relative enthalpy (kcal/mol) |
| --- | --- |
| CC(=O)O[C@H](O)C(=O)Cc1ccc(F)cc1 | 14.3 |
| O=C(O)CCOC(=O)Cc1ccc(F)cc1 | 0.0 |
| O=C(CCO)OC(=O)Cc1ccc(F)cc1 | 12.8 |
| O=C(CCF)OC(=O)COc1ccccc1 | 24.9 |

### C15H11F3 (±0.3 kcal/mol)

| isomer | relative enthalpy (kcal/mol) |
| --- | --- |
| FC(F)(F)c1ccc(/C=C/c2ccccc2)cc1 | 0.0 |
| FC(F)(F)c1ccc(/C=C\c2ccccc2)cc1 | 2.8 |

### C4H10ClNO (±0.3 kcal/mol)

| isomer | relative enthalpy (kcal/mol) |
| --- | --- |
| COCC[C@H](N)Cl | 15.3 |
| CO[C@H](Cl)CCN | 16.8 |
| CC[C@](N)(O)CCl | 0.0 |
| N[C@H](Cl)CCCO | 5.6 |

### C6H10S (±0.17 kcal/mol)

| isomer | relative enthalpy (kcal/mol) |
| --- | --- |
| C/C=C\[C@H]1C[C@@H]1S | 1.4 |
| C/C=C/[C@H]1C[C@H]1S | 1.0 |
| C/C=C/[C@H]1C[C@@H]1S | 0.0 |
| C/C=C\[C@H]1C[C@H]1S | 0.9 |